Bond strengths (computed, isolated molecules, 298.15 K, machine-learned potential, ±0.4 kcal/mol)

C#CCCCC[N+](=O)[O-]

bond: radicals formed | bond dissociation enthalpy (kcal/mol)
- C-C: [C]#C + [CH2]CCC[N+](=O)[O-] | 125.7
- C-C: C#C[CH2] + [CH2]CC[N+](=O)[O-] | 79.6
- C-C: C#CC[CH2] + [CH2]C[N+](=O)[O-] | 92.3
- C-C: C#CCC[CH2] + [CH2][N+](=O)[O-] | 91.5
- C-H: [C]#CCCCC[N+](=O)[O-] + hydrogen atom, [H] | 133.2
- C-H: C#C[CH]CCC[N+](=O)[O-] + hydrogen atom, [H] | 89.1
- C-H: C#CC[CH]CC[N+](=O)[O-] + hydrogen atom, [H] | 100.0
- C-H: C#CCC[CH]C[N+](=O)[O-] + hydrogen atom, [H] | 100.3
- C-H: C#CCCC[CH][N+](=O)[O-] + hydrogen atom, [H] | 96.8
- C-N: C#CCCC[CH2] + O=[N+][O-] | 62.8

COCCP

- C-O: methyl radical, [CH3] + [O]CCP | 83.7
- C-O: methoxy radical, C[O] + [CH2]CP | 84.4
- C-C: [CH2]OC + [CH2]P | 82.9
- C-P: [CH2]COC + [PH2] | 71.9
- C-H: [CH2]OCCP + hydrogen atom, [H] | 96.3
- C-H: CO[CH]CP + hydrogen atom, [H] | 94.7
- C-H: COC[CH]P + hydrogen atom, [H] | 97.1
- P-H: COCC[PH] + hydrogen atom, [H] | 82.1